Cube of single atoms of Be and O, Be9O10, calculated:

Start (Å):
O 0.02 -0.05 0.04
Be 1.54 0.06 -0.02
O 3.08 0.07 -0.01
Be 3.28 1.39 0.01
O 3.27 2.92 -0.03
Be 2.11 3.39 -0.06
O 0.48 3.34 0.00
Be -0.03 2.32 0.03
O 0.03 0.08 2.53
Be 2.16 -0.05 3.31
O 3.32 0.62 3.37
Be 3.30 2.07 3.21
O 3.01 3.38 3.29
Be 1.50 3.36 3.22
O 0.10 3.20 3.30
Be -0.02 1.50 3.31
O 3.25 0.04 1.71
Be 3.33 3.39 1.58
O 0.01 3.30 1.65

Relaxed: Be9O10
Energy released: 725 kcal/mol, ±2%

* * *

Heart of single atoms of C, H and S, C6H6S7:

Start (Å):
S 0.05 1.38 0.05
C 1.68 3.19 -0.02
S 2.93 3.04 0.03
H 4.00 2.29 -0.07
C 4.37 1.06 -0.03
S 3.99 -0.21 0.01
H 3.08 -1.11 -0.03
C 2.18 -2.18 -0.06
S 1.16 -2.94 -0.04
H 0.37 -4.03 -0.02
C -1.12 -3.06 -0.00
S -2.12 -2.14 -0.05
H -3.08 -1.23 0.06
C -3.98 -0.17 -0.05
S -4.31 0.99 0.04
H -4.01 2.19 0.04
C -3.11 3.07 0.05
S -1.67 3.32 -0.00
H -0.53 2.62 -0.05

Relaxed: C3H3S3, C2H2S3 and CHS
Energy released: 3943 kJ/mol, ±2%

Heated to 2200 K, 1.5 ps at each temperature: C3H3S3, CH2S, CS2 and CHS

* * *

House of single atoms of P, P16:

Start (Å):
P (-3.82, -0.03, 0.05); P (-2.09, -0.05, 0.11); P (-0.20, 0.04, 0.07); P (1.55, 0.08, 0.03); P (3.41, -0.01, 0.06); P (3.90, 1.26, -0.05); P (3.88, 3.07, 0.02); P (3.88, 5.06, 0.05); P (2.74, 6.30, 0.05); P (1.53, 7.58, -0.02); P (0.17, 8.88, 0.01); P (-1.08, 7.93, 0.01); P (-2.44, 6.70, -0.13); P (-3.67, 5.32, -0.08); P (-3.94, 3.73, 0.08); P (-3.83, 1.81, 0.07)

Relaxed: P10 and P6
Energy released: 1138 kcal/mol, ±2%

* * *

Tree of single atoms of F and Li, Li6F6:

Start (Å):
F (-0.05, 0.01, 0.12); Li (0.02, 1.92, -0.10); F (-0.06, 3.63, -0.03); Li (-0.03, 5.62, 0.04); F (-0.02, 7.40, 0.02); Li (-0.02, 9.19, 0.07); F (-3.94, 3.95, -0.02); Li (-1.97, 3.37, -0.04); F (1.86, 3.28, 0.04); Li (3.93, 3.87, 0.07); F (-2.71, 7.19, -0.07); Li (2.66, 7.18, 0.09)

Relaxed: Li6F6
Energy released: 375 kcal/mol, ±2%

* * *

Tree of single atoms of H and N, H9N3:

Start (Å):
N (-0.04, 0.10, -0.02); H (0.08, 1.05, -0.01); H (0.02, 2.05, 0.07); H (-0.06, 3.05, -0.03); H (0.04, 3.94, -0.09); H (0.03, 5.10, -0.03); N (-2.20, 2.35, -0.07); H (-1.05, 1.69, -0.03); N (1.02, 1.84, 0.06); H (2.29, 2.21, -0.03); H (-1.42, 3.95, -0.16); H (1.60, 3.96, -0.03)

Relaxed: H3N2, H3N (ammonia), H2 (hydrogen) and H
Energy released: 465 kcal/mol, ±2%

Heated to 2200 K, 1.5 ps at each temperature: H4N2, H3N (ammonia) and H2

* * *

Tree of single atoms of H, O and S, H6S4O2:

Start (Å):
H (-0.04, 0.02, 0.03); H (0.08, 1.27, 0.08); H (0.00, 2.58, 0.01); H (0.04, 3.78, -0.05); H (-0.01, 5.27, -0.01); H (0.01, 6.52, -0.02); S (-2.88, 2.92, 0.08); S (-1.31, 2.42, 0.07); S (1.38, 2.38, 0.03); S (2.71, 2.91, -0.08); O (-1.87, 5.19, -0.02); O (1.90, 5.17, 0.09)

Relaxed: 2 HS2O and 2 H2 (hydrogen)
Energy released: 28.2 eV, ±2%

Relaxed positions (Å):
H (-0.27, -0.19, 0.13); H (0.17, -0.78, 0.21); H (1.40, 3.14, -0.99); H (-0.75, 3.83, 1.18); H (0.79, 5.73, -1.13); H (0.14, 5.44, -1.35); S (-2.90, 4.39, -0.11); S (-1.74, 2.98, 0.86); S (2.02, 2.46, -0.01); S (2.40, 4.11, 1.18); O (-2.36, 4.66, -1.46); O (1.13, 4.67, 1.72)